# Computed enthalpies of isomers (isolated molecules, 298.15 K, machine-learned potential, ±0.3 kcal/mol)

## C7H11N

| isomer | ΔH relative to the lowest isomer listed (kcal/mol) |
| --- | --- |
| C#CN1CC[C@@H](C)C1 | 50.5 |
| C#C[C@@H]1CCN(C)C1 | 50.3 |
| C#CN1CCCCC1 | 47.4 |
| C#CC1CCNCC1 | 42.6 |
| CC(C)c1cc[nH]c1 | 2.8 |
| CC(C)c1ccc[nH]1 | 1.9 |
| CCc1c[nH]c(C)c1 | 1.1 |
| CCc1ccc(C)[nH]1 | 0.0 |

## C12H25BNO2P

| isomer | ΔH relative to the lowest isomer listed (kcal/mol) |
| --- | --- |
| C[C@@H]1CC[C@]2(B(O)O)NCCC[C@@]2(P(C)C)C1 | 13.1 |
| C[C@@H]1CC[C@@]2(B(O)O)NCCC[C@]2(P(C)C)C1 | 7.8 |
| C[C@@H]1CC[C@]2(B(O)O)NCCC[C@]2(P(C)C)C1 | 0.6 |
| C[C@@H]1CC[C@@]2(B(O)O)NCCC[C@@]2(P(C)C)C1 | 0.0 |